**Computed conformers (gas phase, atoms numbered as in the SMILES, hydrogens last, from a machine-learned potential, ±0.004 eV)**

COC(=O)/C=C\[C@H](O)SC:

| conformer | shape | energy above the lowest (eV) |
| --- | --- | --- |
| 1 | C1-O2-C3-O4 -1°; O2-C3-C5-C6 -176°; C5-C6-C7-O8 30°; C6-C7-O8-H17 -44°; C6-C7-S9-C10 66°; hydrogen bond O8-H···O4 1.73 Å | 0.000 |
| 2 | C1-O2-C3-O4 0°; O2-C3-C5-C6 180°; C5-C6-C7-O8 37°; C6-C7-O8-H17 -54°; C6-C7-S9-C10 -167°; hydrogen bond O8-H···O4 1.76 Å | 0.003 |
| 3 | C1-O2-C3-O4 0°; O2-C3-C5-C6 178°; C5-C6-C7-O8 -148°; C6-C7-O8-H17 -175°; C6-C7-S9-C10 56° | 0.085 |
| 4 | C1-O2-C3-O4 0°; O2-C3-C5-C6 -169°; C5-C6-C7-O8 -70°; C6-C7-O8-H17 75°; C6-C7-S9-C10 -175°; hydrogen bond O8-H···O4 1.98 Å | 0.086 |
| 5 | C1-O2-C3-O4 0°; O2-C3-C5-C6 177°; C5-C6-C7-O8 -143°; C6-C7-O8-H17 -75°; C6-C7-S9-C10 -170° | 0.097 |

COC(=O)/C=C/[C@H](O)c1ccc(OC)cc1:

| conformer | shape | energy above the lowest (eV) |
| --- | --- | --- |
| 1 | C1-O2-C3-O4 0°; O2-C3-C5-C6 179°; C5-C6-C7-O8 4°; C6-C7-O8-H23 -168°; C6-C7-C9-C10 -118° | 0.000 |
| 2 | C1-O2-C3-O4 1°; O2-C3-C5-C6 177°; C5-C6-C7-O8 3°; C6-C7-O8-H23 -168°; C6-C7-C9-C10 -117° | 0.006 |
| 3 | C1-O2-C3-O4 -1°; O2-C3-C5-C6 -2°; C5-C6-C7-O8 3°; C6-C7-O8-H23 -169°; C6-C7-C9-C10 -118° | 0.034 |
| 4 | C1-O2-C3-O4 0°; O2-C3-C5-C6 180°; C5-C6-C7-O8 138°; C6-C7-O8-H23 -179°; C6-C7-C9-C10 -104° | 0.048 |
| 5 | C1-O2-C3-O4 0°; O2-C3-C5-C6 180°; C5-C6-C7-O8 -121°; C6-C7-O8-H23 53°; C6-C7-C9-C10 104° | 0.050 |